Geometry, calculated (isolated molecules, Å, at the energy minimum)

30
C13H15NO
H -1.401 -2.923 -3.524
C 1.215 2.048 3.195
H -1.804 0.868 4.178
H -0.113 -1.182 1.128
C 0.410 -0.396 -0.567
C -0.807 -2.017 -3.432
H 0.259 1.869 5.110
C -0.164 0.980 -0.181
O -0.176 -1.428 0.198
C 1.881 -0.393 -0.362
C 0.171 1.699 4.047
H 0.607 0.087 -2.636
H -0.611 -1.615 -4.424
H -1.905 -1.351 -1.659
H -1.862 -0.077 -2.903
C -0.055 1.265 1.290
C -1.326 -0.921 -2.473
C 0.138 -0.693 -2.035
H 2.116 2.489 3.596
H 0.403 -2.840 -1.803
C -0.986 1.135 3.524
N 3.029 -0.371 -0.220
H 1.921 2.098 1.171
H 1.434 -2.204 -3.106
H 0.354 1.745 -0.762
H -1.212 0.974 -0.486
C 0.485 -2.091 -2.588
H -2.004 0.493 1.745
C 1.103 1.831 1.827
C -1.097 0.921 2.153

Structure: N#C[C@@](O)(Cc1ccccc1)C1CCC1

62
C21H39NO
H 3.191 -3.024 -3.295
H 0.619 -3.031 -2.777
C -1.683 3.066 -0.918
H 4.155 -3.240 -1.832
C 0.390 3.510 0.571
H 1.962 3.710 2.040
C 1.971 -4.248 -0.244
C 1.350 3.264 -0.596
H -1.088 -3.323 -1.119
H 0.275 -4.805 1.710
H -1.158 -1.486 0.259
H -1.178 3.873 -1.447
C -0.991 2.805 0.430
C -1.067 1.310 0.838
H 2.587 -5.084 -2.115
H 2.857 -2.057 -1.860
H -0.504 5.267 1.493
H 0.911 3.571 -1.545
H -1.602 3.314 1.184
C -3.149 3.466 -0.749
H -3.187 4.308 -0.051
O 2.952 -3.899 0.705
H -0.846 1.262 1.910
H -0.174 -1.120 1.650
H -4.243 1.642 -1.062
H -5.049 2.786 -0.011
N -2.402 0.731 0.660
C -0.081 0.384 0.133
H 1.013 -1.658 -1.096
H -0.214 0.461 -0.953
C 3.150 -3.045 -2.205
H -2.485 0.370 -0.283
C 1.065 3.109 1.885
H -0.546 -4.950 -0.719
H -3.539 3.838 -1.700
H 2.473 -4.659 2.579
H -0.350 5.394 -0.261
C 0.713 -3.968 -2.227
H -3.330 2.217 1.790
C 0.941 -1.908 -0.036
H 1.075 5.559 0.759
H -4.372 0.907 1.289
H 1.650 2.224 -0.688
C 0.133 5.021 0.642
C -3.565 1.560 0.950
H 0.935 0.715 0.340
H 2.254 3.856 -0.449
C -4.071 2.358 -0.251
H 1.363 2.062 1.898
C -0.206 -3.943 -0.964
C 0.695 -3.806 1.592
H 0.138 -3.125 2.231
H 0.420 -4.763 -2.911
C -0.193 -1.077 0.559
H 0.397 3.280 2.732
H 2.521 -2.894 2.444
H 1.679 -5.297 -0.066
H 1.892 -1.611 0.414
C 0.742 -3.424 0.114
C 2.195 -4.137 -1.744
H -1.604 2.189 -1.568
C 2.212 -3.811 1.944

Structure: C[C@@H]1CC[C@@]2(CCC[C@@H]3NCCCC[C@@H]3C(C)(C)C)CCO[C@H]12

62
C21H39NO
C 3.199 0.038 0.398
H -3.051 -0.408 1.929
H -1.641 -0.450 -1.422
H 5.104 0.199 2.312
H -4.751 -1.513 -3.398
H 5.504 -1.297 -0.284
C 5.120 -0.622 -1.049
H 4.047 1.259 4.196
H 3.309 -2.632 -0.576
C -3.257 0.183 -0.149
H -1.795 -1.359 0.068
H -2.611 2.076 -1.074
C -5.590 -1.014 -2.909
C -5.096 -0.167 1.331
H 3.578 1.473 -1.889
H 3.591 0.154 -3.060
H -6.247 -1.781 -2.500
N 1.523 1.179 1.893
H 0.647 -1.112 0.659
H 3.280 2.296 1.992
C -3.645 0.287 1.333
C -0.737 0.497 0.282
H -5.940 0.397 -1.332
C -3.511 1.476 -0.950
H 4.561 -1.056 3.405
H 2.198 2.498 3.347
C -4.114 0.993 -2.267
H 1.938 -1.904 -1.404
H -5.761 0.649 1.021
H -0.950 0.658 1.339
H 1.102 0.428 2.427
H 4.088 -1.774 1.190
C -1.838 -0.346 -0.349
C 3.184 0.477 -2.100
H 3.423 -2.234 -2.284
H -4.595 1.785 -2.841
H 2.103 0.559 -2.210
C 1.804 0.704 0.535
H 2.541 -1.399 1.897
H -0.708 1.490 -0.175
H 0.738 -0.423 -0.944
H -3.511 1.291 1.736
C -5.087 -0.092 -1.814
H -3.338 0.552 -2.900
O -5.134 -1.226 0.384
H 3.902 0.867 0.539
H -5.446 -0.558 2.283
C 3.022 -1.896 -1.327
C 0.626 -0.165 0.107
C 2.617 1.753 2.667
H 2.657 0.200 4.117
C 3.390 0.731 3.500
H -3.845 -1.726 -1.100
H -4.246 2.096 -0.428
C 3.591 -0.511 -1.005
H 1.807 1.588 -0.112
H 5.583 0.355 -0.901
C 4.209 -0.287 2.713
C -4.313 -0.820 -0.706
C 3.474 -0.947 1.546
H -6.143 -0.464 -3.670
H 5.441 -1.004 -2.019

Structure: C[C@@H]1CC[C@@]2(CCC[C@H]3NCCCC[C@H]3C(C)(C)C)CCO[C@@H]12

13
C4H5Br2NO
H -1.675 0.673 -0.639
C -0.614 0.640 -0.888
Br -0.541 2.443 1.388
C 0.242 1.050 0.299
Br 0.769 -2.981 0.335
C -0.250 -0.823 -1.114
C 0.433 -0.245 1.084
H 1.203 1.436 -0.025
H 1.349 -0.257 1.668
H -0.448 1.229 -1.785
O -0.553 -1.523 -2.044
H -0.419 -0.446 1.738
N 0.504 -1.197 -0.018

Structure: O=C1C[C@@H](Br)CN1Br

12
C4H2N2O3S
H 2.440 0.600 2.510
C -2.297 -0.006 -1.517
C -0.477 -0.160 -0.377
C 0.701 -0.835 0.234
O 2.499 0.745 0.200
S -2.048 1.564 -0.888
O 0.875 -2.025 0.209
N -1.364 -0.844 -1.154
N -0.671 1.119 -0.125
C 1.741 0.091 0.859
H -3.132 -0.273 -2.146
O 1.732 0.023 2.193

Structure: O=C(O)C(=O)c1ncsn1

38
C12H17F6NOS
C -1.782 -2.690 -0.960
H 2.554 0.245 2.190
C -0.650 -0.771 0.078
H -2.668 -2.995 -0.408
H -0.017 2.983 -0.646
H 3.482 3.237 0.505
H -0.700 -2.797 0.914
H 0.065 -0.494 -1.923
C 0.651 1.381 0.658
C 0.597 -0.165 0.701
H -1.536 -0.478 0.646
H -1.187 1.618 -2.342
H 2.121 3.833 1.461
H 1.018 1.775 -1.385
F -2.885 -5.283 -1.135
H 1.950 3.573 -0.282
C 2.748 1.299 2.021
H 3.818 1.416 1.848
F -1.722 -5.566 -2.926
H 2.491 1.851 2.932
F -3.245 -4.040 -2.842
C -2.280 -4.654 -2.152
H 0.700 -0.516 1.727
C 0.169 1.912 -0.713
S -2.211 -1.246 -1.989
F -1.552 1.659 1.587
C -1.057 1.231 -1.330
H -1.966 1.459 -0.775
C -0.627 -2.284 -0.044
C -0.253 1.953 1.767
C -0.833 -0.264 -1.340
H 1.476 -0.507 0.149
O -1.323 -3.815 -1.733
N 2.054 1.784 0.835
H 0.298 -2.601 -0.530
C 2.401 3.184 0.625
F -0.176 3.288 1.834
F 0.075 1.484 2.978

Structure: CN(C)[C@@]1(C(F)(F)F)CC[C@@H]2S[C@@H](OC(F)(F)F)C[C@H]2C1